Bond dissociation enthalpy by substituent, calculated (isolated molecules, 298.15 K, machine-learned potential, ±2 kJ/mol)

substituent: molecule | product | bond dissociation enthalpy (kJ/mol)
carboxy: CC(CC(=O)O)OC(=O)CS | C[C](CC(=O)O)OC(=O)CS + [H] | 413
acetoxy: CC(=O)OCC(C)OC(=O)CS | C[C](COC(C)=O)OC(=O)CS + [H] | 414
4-fluorophenyl: CC(Cc1ccc(F)cc1)OC(=O)CS | C[C](Cc1ccc(F)cc1)OC(=O)CS + [H] | 415
H: CC(C)OC(=O)CS | C[C](C)OC(=O)CS + [H] | 416
ethyl: CCCC(C)OC(=O)CS | CCC[C](C)OC(=O)CS + [H] | 418
fluoromethyl: CC(CCF)OC(=O)CS | C[C](CCF)OC(=O)CS + [H] | 418
cyanomethyl: CC(CCC#N)OC(=O)CS | C[C](CCC#N)OC(=O)CS + [H] | 418

acetyl: CC(=O)c1ccoc1 | CC(=O)c1[c]occ1 + [H] | 500
tert-butyl: CC(C)(C)c1ccoc1 | CC(C)(C)c1[c]occ1 + [H] | 500
dimethylamino: CN(C)c1ccoc1 | CN(C)c1[c]occ1 + [H] | 501
aminomethyl: NCc1ccoc1 | NCc1[c]occ1 + [H] | 501
ethyl: CCc1ccoc1 | CCc1[c]occ1 + [H] | 502
hydroxymethyl: OCc1ccoc1 | OCc1[c]occ1 + [H] | 502
H: furan, c1ccoc1 | [c]1ccco1 + [H] | 502
benzyl: c1ccc(Cc2ccoc2)cc1 | [c]1occc1Cc1ccccc1 + [H] | 502
trifluoromethyl: FC(F)(F)c1ccoc1 | FC(F)(F)c1[c]occ1 + [H] | 504
ethynyl: C#Cc1ccoc1 | C#Cc1[c]occ1 + [H] | 505
fluoro: Fc1ccoc1 | Fc1[c]occ1 + [H] | 510
nitro: O=[N+]([O-])c1ccoc1 | O=[N+]([O-])c1[c]occ1 + [H] | 512

dimethylamino: C#CCN(C(=O)O)N(C)C | C#CC[N]N(C)C + O=[C]O | 333
4-(trifluoromethyl)phenyl: C#CCN(C(=O)O)c1ccc(C(F)(F)F)cc1 | C#CC[N]c1ccc(C(F)(F)F)cc1 + O=[C]O | 359
tert-butyl: C#CCN(C(=O)O)C(C)(C)C | C#CC[N]C(C)(C)C + O=[C]O | 395
cyanomethyl: C#CCN(CC#N)C(=O)O | C#CC[N]CC#N + O=[C]O | 406
H: C#CCNC(=O)O | C#CC[NH] + O=[C]O | 423
carboxy: C#CCN(C(=O)O)C(=O)O | C#CC[N]C(=O)O + O=[C]O | 429